**Enthalpies of isomers (computed, isolated molecules, 298.15 K)**

**C13H21NO2 (±3 kJ/mol)**

isomer                                      relative enthalpy (kJ/mol)
O/N=C/[C@@]12CC[C@H]3CCC[C@@H]3[C@H]1CCOC2  136.7
COc1ccc([C@@](N)(O)CC(C)(C)C)cc1            0.0

**C6H10O3S2 (±0.9 kJ/mol)**

isomer                             relative enthalpy (kJ/mol)
CS[C@@H]1C(=O)OC[C@H]1[S@@](C)=O   0.5
CS[C@@H]1C(=O)OC[C@@H]1[S@@](C)=O  6.3
CS[C@@H]1C(=O)OC[C@@H]1[S@](C)=O   4.7
CS[C@@H]1C(=O)OC[C@H]1[S@](C)=O    0.0

**C12H13ClO (±1 kJ/mol)**

isomer                              relative enthalpy (kJ/mol)
CO[C@@H]1C[C@@H]1/C=C/c1ccc(Cl)cc1  0.0
CO[C@@H]1C[C@H]1/C=C\c1ccc(Cl)cc1   8.0
CO[C@@H]1C[C@H]1/C=C/c1ccc(Cl)cc1   4.2
CO[C@@H]1C[C@@H]1/C=C\c1ccc(Cl)cc1  7.5